Tautomers, computed (gas phase, 298.15 K, from a machine-learned potential, ±0.7 kcal/mol)

tautomer A	tautomer B	ΔH (A to B) (kcal/mol)	ΔG (A to B) (kcal/mol)
C1=NOC(=NC=C2CCCCN2)C1	C(=Nc1ccno1)C1CCCCN1	-3.4	-3.3
C(N=c1cc[nH]o1)=C1CCCCN1	C(=Nc1ccno1)C1CCCCN1	-11.0	-11.2
C(Nc1ccno1)=C1CCCCN1	C(=Nc1ccno1)C1CCCCN1	2.2	2.3
C(Nc1nnsn1)=C1CCCC1	C(=Nc1nnsn1)C1CCCC1	4.6	4.4
C(N=c1nns[nH]1)=C1CCCC1	C(=Nc1nnsn1)C1CCCC1	-21.5	-21.3
C(=CNNc1ccon1)N=c1nc[nH][nH]1	C(CNNc1ccon1)=Nc1nnc[nH]1	-16.0	-16.1
C(CNNc1ccon1)=Nc1nc[nH]n1	C(CNNc1ccon1)=Nc1nnc[nH]1	1.3	0.4
C(=CNc1nnc[nH]1)NNc1ccon1	C(CNNc1ccon1)=Nc1nnc[nH]1	-3.6	-3.7
C(=CNc1nc[nH]n1)NN=c1cco[nH]1	C(CNNc1ccon1)=Nc1nnc[nH]1	-7.7	-7.5
C(=CSC1CCCCCS1)Nc1cnnc2scnc12	C(CSC1CCCCCS1)=Nc1cnnc2scnc12	0.8	0.9
C(=CSC1CCCCCS1)N=c1cn[nH]c2scnc12	C(CSC1CCCCCS1)=Nc1cnnc2scnc12	-12.1	-11.3